# Electron affinities of radicals (calculated, gas phase, 298.15 K, from a machine-learned potential, ±2 kJ/mol)

radical	anion	electron affinity (kJ/mol)
CC(C)(C)c1ncc(C[NH])cn1	CC(C)(C)c1ncc(C[NH-])cn1	132.6
NC(=O)C1=N[N]CC1	NC(=O)C1=N[N-]CC1	196.3
[CH2]C(=O)NCOC(=O)COC(F)(F)F	[CH2-]C(=O)NCOC(=O)COC(F)(F)F	203.5
CC(=O)NCOC(=O)[CH]OC(F)(F)F	CC(=O)NCOC(=O)[CH-]OC(F)(F)F	241.8
[CH2]S(=O)(=O)c1ccnc(N)c1	[CH2-]S(=O)(=O)c1ccnc(N)c1	248.7
CS(=O)(=O)c1ccnc([NH])c1	CS(=O)(=O)c1ccnc([NH-])c1	256.9
[NH]C(=O)C1=NNCC1	[NH-]C(=O)C1=NNCC1	278.6
CC(C)(C)CNS(=O)(=O)[CH]C#N	CC(C)(C)CNS(=O)(=O)[CH-]C#N	298.5
CC(=O)[N]COC(=O)COC(F)(F)F	CC(=O)[N-]COC(=O)COC(F)(F)F	322.1
CC(C)(C)C[N]S(=O)(=O)CC#N	CC(C)(C)C[N-]S(=O)(=O)CC#N	344.0
CSc1ccc2cc(C([O])=O)oc2c1	CSc1ccc2cc(C(=O)[O-])oc2c1	378.0